Calculated conformers (isolated molecules, atoms numbered as in the SMILES, hydrogens last, ±0.1 kcal/mol)

CO/C(CC(C)C)=N/C[Si](C)(C)C:

conformer	shape	relative energy (kcal/mol)
1	C1-O2-C3-C4 -178°; O2-C3-C4-C5 68°; C3-C4-C5-C6 -177°; C3-N8-C9-Si10 -98°; N8-C9-Si10-C11 -179°	0.00
2	C1-O2-C3-C4 178°; O2-C3-C4-C5 -98°; C3-C4-C5-C6 -174°; C3-N8-C9-Si10 104°; N8-C9-Si10-C11 180°	0.22
3	C1-O2-C3-C4 -178°; O2-C3-C4-C5 -32°; C3-C4-C5-C6 -62°; C3-N8-C9-Si10 -106°; N8-C9-Si10-C11 -55°	0.84
4	C1-O2-C3-C4 178°; O2-C3-C4-C5 -63°; C3-C4-C5-C6 -57°; C3-N8-C9-Si10 177°; N8-C9-Si10-C11 -178°	1.70

C[C@H](NS(=O)(=O)c1ccncc1)[C@H](C(=O)CO)c1nnsc1O:

conformer	shape	relative energy (kcal/mol)
1	C1-C2-N3-S4 101°; C2-N3-S4-O5 -154°; N3-S4-C7-C8 78°; C1-C2-C13-C14 -167°; C2-C13-C14-O15 -89°; hydrogen bond O17-H···O15 2.07 Å; hydrogen bond O23-H···O15 1.73 Å	0.00
2	C1-C2-N3-S4 70°; C2-N3-S4-O5 -59°; N3-S4-C7-C8 -104°; C1-C2-C13-C14 -176°; C2-C13-C14-O15 -26°; hydrogen bond N3-H···O15 1.90 Å; hydrogen bond O17-H···N19 2.00 Å	0.28
3	C1-C2-N3-S4 133°; C2-N3-S4-O5 -160°; N3-S4-C7-C8 85°; C1-C2-C13-C14 59°; C2-C13-C14-O15 -81°; hydrogen bond O17-H···O15 2.08 Å; hydrogen bond O23-H···O15 1.72 Å	1.83
4	C1-C2-N3-S4 178°; C2-N3-S4-O5 -45°; N3-S4-C7-C8 74°; C1-C2-C13-C14 72°; C2-C13-C14-O15 -26°; hydrogen bond O17-H···O6 2.02 Å; hydrogen bond O23-H···O17 1.74 Å	2.60
5	C1-C2-N3-S4 121°; C2-N3-S4-O5 163°; N3-S4-C7-C8 107°; C1-C2-C13-C14 -59°; C2-C13-C14-O15 -63°; hydrogen bond O17-H···O15 2.08 Å; hydrogen bond O23-H···O15 1.78 Å	2.99

C[C@H](NS(=O)(=O)c1ccncc1)[C@@H](C(=O)CO)c1nnsc1O:

conformer	shape	relative energy (kcal/mol)
1	C1-C2-N3-S4 94°; C2-N3-S4-O5 -159°; N3-S4-C7-C8 -105°; C1-C2-C13-C14 179°; C2-C13-C14-O15 65°; hydrogen bond O17-H···O15 2.08 Å; hydrogen bond O23-H···O15 1.76 Å	0.00
2	C1-C2-N3-S4 138°; C2-N3-S4-O5 180°; N3-S4-C7-C8 -107°; C1-C2-C13-C14 -71°; C2-C13-C14-O15 90°; hydrogen bond O17-H···O15 2.08 Å; hydrogen bond O23-H···O15 1.71 Å	0.45
3	C1-C2-N3-S4 160°; C2-N3-S4-O5 -169°; N3-S4-C7-C8 83°; C1-C2-C13-C14 -75°; C2-C13-C14-O15 -63°; hydrogen bond O17-H···N19 1.91 Å; hydrogen bond O23-H···O6 1.77 Å	1.41
4	C1-C2-N3-S4 149°; C2-N3-S4-O5 25°; N3-S4-C7-C8 -72°; C1-C2-C13-C14 -81°; C2-C13-C14-O15 90°; hydrogen bond O17-H···O15 2.10 Å; hydrogen bond O23-H···O15 1.69 Å	1.63
5	C1-C2-N3-S4 169°; C2-N3-S4-O5 102°; N3-S4-C7-C8 -111°; C1-C2-C13-C14 -69°; C2-C13-C14-O15 -16°; hydrogen bond O17-H···O15 2.04 Å; hydrogen bond O23-H···O5 1.75 Å	2.51

C[Si](C)(C)C1(OC(=O)c2cccc3[nH]ccc23)CC1:

conformer	shape	relative energy (kcal/mol)
1	C1-Si2-C5-O6 -18°; Si2-C5-O6-C7 -64°; C5-O6-C7-O8 2°; O6-C7-C9-C10 -1°	0.00
2	C1-Si2-C5-O6 49°; Si2-C5-O6-C7 -84°; C5-O6-C7-O8 -2°; O6-C7-C9-C10 -2°	0.52
3	C1-Si2-C5-O6 -64°; Si2-C5-O6-C7 -83°; C5-O6-C7-O8 -1°; O6-C7-C9-C10 2°	0.55
4	C1-Si2-C5-O6 161°; Si2-C5-O6-C7 79°; C5-O6-C7-O8 1°; O6-C7-C9-C10 1°	0.68
5	C1-Si2-C5-O6 179°; Si2-C5-O6-C7 -84°; C5-O6-C7-O8 -3°; O6-C7-C9-C10 175°	0.73

C=NCN:

conformer	shape	relative energy (kcal/mol)
1	C1-N2-C3-N4 -125°; N2-C3-N4-H9 60°	0.00
2	C1-N2-C3-N4 -122°; N2-C3-N4-H9 -176°	2.44

N#C/C=C/c1cccc(F)n1:

conformer	shape	relative energy (kcal/mol)
1	C3-C4-C5-C6 180°	0.00
2	C3-C4-C5-C6 1°	2.13